Geometry, calculated (isolated molecules, Å, at the energy minimum):

**NC(=O)COC(=S)Cc1ccco1, C8H9NO3S**

Rotational constants (GHz): 0.857, 0.537, 0.356

22
NC(=O)COC(=S)Cc1ccco1 C8H9NO3S
N -0.020 -2.460 -1.014
C 0.246 -2.007 -2.258
O 0.132 -2.668 -3.271
C 0.686 -0.560 -2.360
O 0.934 -0.059 -1.047
C 1.042 1.254 -0.853
S 1.015 2.395 -2.009
C 1.185 1.518 0.628
C 0.001 1.043 1.396
C -1.065 1.695 1.923
C -1.891 0.696 2.534
C -1.263 -0.484 2.330
O -0.104 -0.298 1.634
H -0.330 -3.409 -0.917
H 0.099 -1.872 -0.208
H 1.585 -0.495 -2.968
H -0.099 0.023 -2.840
H 2.082 1.005 0.980
H 1.306 2.585 0.781
H -1.238 2.755 1.881
H -2.820 0.841 3.055
H -1.487 -1.498 2.604

**NCC(=S)OCC(F)F, C4H7F2NOS**

Rotational constants (GHz): 2.097, 0.731, 0.575

16
NCC(=S)OCC(F)F C4H7F2NOS
N 0.636 2.468 -0.781
C 1.314 1.261 -1.231
C 1.196 0.109 -0.260
S 2.421 -0.527 0.600
O -0.082 -0.283 -0.187
C -0.414 -1.294 0.757
C -1.906 -1.472 0.666
F -2.258 -2.493 1.483
F -2.536 -0.357 1.107
H 1.029 2.780 0.098
H -0.345 2.282 -0.621
H 0.879 0.952 -2.182
H 2.367 1.473 -1.384
H -0.134 -0.987 1.763
H 0.094 -2.226 0.513
H -2.261 -1.687 -0.340

**NCC(=S)OCCO, C4H9NO2S**

Rotational constants (GHz): 2.298, 1.041, 0.774

17
NCC(=S)OCCO C4H9NO2S
N 2.404 -0.714 -1.160
C 1.174 -1.493 -1.227
C -0.072 -0.639 -1.161
S -0.994 -0.252 -2.447
O -0.266 -0.216 0.089
C -1.357 0.684 0.344
C -1.341 0.961 1.824
O -0.171 1.642 2.230
H 2.440 -0.062 -1.933
H 2.430 -0.169 -0.308
H 1.159 -2.194 -0.392
H 1.159 -2.053 -2.156
H -1.206 1.592 -0.237
H -2.288 0.213 0.031
H -2.179 1.612 2.066
H -1.465 0.026 2.375
H 0.574 1.061 2.064

**NCC(=S)OCOC(F)(F)F, C4H6F3NO2S**

Rotational constants (GHz): 1.647, 0.508, 0.432

17
NCC(=S)OCOC(F)(F)F C4H6F3NO2S
N 2.326 0.195 1.284
C 2.021 1.293 0.385
C 0.950 0.995 -0.641
S 1.113 1.172 -2.252
O -0.155 0.566 -0.025
C -1.252 0.189 -0.844
O -2.262 -0.255 0.022
C -2.236 -1.569 0.328
F -3.209 -1.804 1.181
F -2.417 -2.335 -0.749
F -1.081 -1.944 0.878
H 1.487 -0.123 1.752
H 2.696 -0.591 0.768
H 2.919 1.592 -0.147
H 1.679 2.145 0.975
H -1.638 1.056 -1.368
H -0.942 -0.582 -1.547

**NCC(=S)OC[SiH3], C3H9NOSSi**

Rotational constants (GHz): 2.502, 0.975, 0.740

16
NCC(=S)OC[SiH3] C3H9NOSSi
N -0.143 2.465 -1.176
C 0.616 2.171 0.032
C 0.053 1.016 0.828
S -0.696 1.152 2.267
O 0.226 -0.120 0.147
C -0.306 -1.338 0.700
Si 0.056 -2.715 -0.532
H -0.176 1.649 -1.774
H -1.097 2.700 -0.936
H 0.632 3.051 0.668
H 1.639 1.924 -0.253
H -1.376 -1.214 0.877
H 0.151 -1.519 1.675
H -0.617 -2.421 -1.810
H 1.508 -2.829 -0.747
H -0.470 -3.972 0.033

**NCCC(=S)OCC(F)(F)F, C5H8F3NOS**

Rotational constants (GHz): 1.593, 0.474, 0.420

19
NCCC(=S)OCC(F)(F)F C5H8F3NOS
N 2.679 1.136 -0.808
C 1.386 1.050 -1.459
C 0.754 -0.357 -1.543
C 0.380 -0.854 -0.185
S 1.305 -1.797 0.767
O -0.809 -0.346 0.171
C -1.293 -0.651 1.466
C -2.642 0.015 1.582
F -3.506 -0.448 0.680
F -2.562 1.336 1.428
F -3.145 -0.228 2.796
H 2.631 0.777 0.137
H 3.358 0.564 -1.294
H 0.693 1.718 -0.947
H 1.492 1.424 -2.477
H 1.460 -1.049 -1.994
H -0.147 -0.303 -2.155
H -0.628 -0.261 2.235
H -1.405 -1.725 1.599